## Calculated enthalpies of isomers of C12H15N5O5 (isolated molecules, 298.15 K, from a machine-learned potential, ±0.9 kcal/mol)

| isomer | enthalpy above the lowest of these (kcal/mol) |
| --- | --- |
| CCOC(=O)COC(=O)c1nc(NCc2cnno2)[nH]c1C | 0.0 |
| Cc1ccc(Nc2cc(OCNO)no2)c(C(=O)NO)c1N | 62.6 |